**Reaction enthalpies from bond strengths, calculated (gas phase, 298.15 K, bond dissociation enthalpies in kJ/mol, machine-learned potential, ±3 kJ/mol)**

C=CC(OCC=CO)c1ccncc1 + CCl → C=CC(C)OCC=CO + Clc1ccncc1
Broken: C-C in C=CC(OCC=CO)c1ccncc1 356.5, C-Cl in CCl 349.7
Formed: C-C in C=CC(C)OCC=CO 296.5, C-Cl in Clc1ccncc1 401.6
ΔH = 706.2 - 698.1 = 8.1 kJ/mol